Conformers (calculated, isolated molecules, atoms numbered as in the SMILES, hydrogens last, from a machine-learned potential, ±0.004 eV):

**N[C@H](CO)[C@]1(CO)C[C@H](B(O)O)CCN1**

conformer	shape	relative energy (eV)
1	H16-N1-C2-C3 -78°; N1-C2-C3-O4 -53°; C2-C3-O4-H21 169°; N1-C2-C5-C6 59°; C2-C5-C6-O7 79°; C2 on C5 equatorial; C6 on C5 axial; B10 on C9 equatorial; hydrogen bond O7-H···O4 1.86 Å	0.000
2	H16-N1-C2-C3 -66°; N1-C2-C3-O4 158°; C2-C3-O4-H21 49°; N1-C2-C5-C6 33°; C2-C5-C6-O7 59°; C2 on C5 equatorial; C6 on C5 axial; B10 on C9 equatorial; hydrogen bond O4-H···N15 2.01 Å	0.081
3	H16-N1-C2-C3 -61°; N1-C2-C3-O4 -60°; C2-C3-O4-H21 49°; N1-C2-C5-C6 177°; C2-C5-C6-O7 61°; hydrogen bond O12-H···N1 2.13 Å	0.081
4	H16-N1-C2-C3 -161°; N1-C2-C3-O4 145°; C2-C3-O4-H21 165°; N1-C2-C5-C6 -57°; C2-C5-C6-O7 -49°; C2 on C5 equatorial; C6 on C5 axial; B10 on C9 equatorial	0.197
5	H16-N1-C2-C3 173°; N1-C2-C3-O4 163°; C2-C3-O4-H21 -68°; N1-C2-C5-C6 -179°; C2-C5-C6-O7 174°; C2 on C5 equatorial; C6 on C5 axial; B10 on C9 equatorial	0.240

**N[C@H](CO)[C@]1(CO)C[C@@H](B(O)O)CCN1**

conformer	shape	relative energy (eV)
1	H16-N1-C2-C3 169°; N1-C2-C3-O4 -52°; C2-C3-O4-H21 39°; N1-C2-C5-C6 177°; C2-C5-C6-O7 55°; C2 on C5 equatorial; C6 on C5 axial; B10 on C9 axial; hydrogen bond O4-H···N1 2.19 Å	0.000
2	H16-N1-C2-C3 49°; N1-C2-C3-O4 -63°; C2-C3-O4-H21 173°; N1-C2-C5-C6 175°; C2-C5-C6-O7 56°; hydrogen bond O7-H···N15 2.25 Å	0.205
3	H16-N1-C2-C3 -72°; N1-C2-C3-O4 -50°; C2-C3-O4-H21 -179°; N1-C2-C5-C6 60°; C2-C5-C6-O7 179°; C2 on C5 axial; C6 on C5 equatorial; B10 on C9 equatorial; hydrogen bond N15-H···O7 2.23 Å	0.207
4	H16-N1-C2-C3 -159°; N1-C2-C3-O4 64°; C2-C3-O4-H21 67°; N1-C2-C5-C6 62°; C2-C5-C6-O7 76°; C2 on C5 equatorial; C6 on C5 axial; B10 on C9 axial	0.247
5	H16-N1-C2-C3 -61°; N1-C2-C3-O4 62°; C2-C3-O4-H21 178°; N1-C2-C5-C6 67°; C2-C5-C6-O7 -178°; C2 on C5 equatorial; C6 on C5 axial; B10 on C9 axial	0.298

**N[C@H](CO)[C@@]1(CO)C[C@H](B(O)O)CCN1**

conformer	shape	relative energy (eV)
1	H16-N1-C2-C3 -60°; N1-C2-C3-O4 63°; C2-C3-O4-H21 74°; N1-C2-C5-C6 61°; C2-C5-C6-O7 -173°; C2 on C5 axial; C6 on C5 equatorial; B10 on C9 equatorial; hydrogen bond N15-H···O7 2.20 Å	0.000
2	H16-N1-C2-C3 -152°; N1-C2-C3-O4 173°; C2-C3-O4-H21 -61°; N1-C2-C5-C6 66°; C2-C5-C6-O7 80°; C2 on C5 equatorial; C6 on C5 axial; B10 on C9 axial; hydrogen bond O12-H···O7 1.84 Å	0.037
3	H16-N1-C2-C3 -40°; N1-C2-C3-O4 -60°; C2-C3-O4-H21 56°; N1-C2-C5-C6 179°; C2-C5-C6-O7 -80°; C2 on C5 equatorial; C6 on C5 axial; B10 on C9 axial; hydrogen bond N15-H···O4 2.27 Å	0.111
4	H16-N1-C2-C3 -42°; N1-C2-C3-O4 -70°; C2-C3-O4-H21 -88°; N1-C2-C5-C6 174°; C2-C5-C6-O7 -78°; C2 on C5 equatorial; C6 on C5 axial; B10 on C9 axial; hydrogen bond O4-H···O7 1.98 Å	0.114
5	H16-N1-C2-C3 -72°; N1-C2-C3-O4 59°; C2-C3-O4-H21 71°; N1-C2-C5-C6 62°; C2-C5-C6-O7 -177°; C2 on C5 equatorial; C6 on C5 axial; B10 on C9 axial	0.318

**CC(=O)NCCCCCC(=O)O**

conformer	shape	relative energy (eV)
1	C1-C2-N4-C5 174°; C2-N4-C5-C6 -95°; N4-C5-C6-C7 180°; C5-C6-C7-C8 -63°; C6-C7-C8-C9 -64°; hydrogen bond O12-H···O3 1.82 Å	0.000
2	C1-C2-N4-C5 175°; C2-N4-C5-C6 -85°; N4-C5-C6-C7 -48°; C5-C6-C7-C8 -60°; C6-C7-C8-C9 164°; hydrogen bond N4-H···O11 2.13 Å	0.001
3	C1-C2-N4-C5 177°; C2-N4-C5-C6 -135°; N4-C5-C6-C7 63°; C5-C6-C7-C8 -83°; C6-C7-C8-C9 -64°; hydrogen bond N4-H···O11 2.03 Å	0.114
4	C1-C2-N4-C5 175°; C2-N4-C5-C6 -76°; N4-C5-C6-C7 -62°; C5-C6-C7-C8 -180°; C6-C7-C8-C9 -62°	0.137
5	C1-C2-N4-C5 -177°; C2-N4-C5-C6 79°; N4-C5-C6-C7 -178°; C5-C6-C7-C8 -177°; C6-C7-C8-C9 -66°	0.153

**C[Si](C)(C)c1cc2cc(NS(=O)(=O)C3CCCC3)ccc2cn1**

conformer	shape	relative energy (eV)
1	C1-Si2-C5-C6 2°; C8-C9-N10-S11 -35°; C9-N10-S11-O12 58°; N10-S11-C14-C15 -66°	0.000
2	C1-Si2-C5-C6 -120°; C8-C9-N10-S11 -125°; C9-N10-S11-O12 168°; N10-S11-C14-C15 65°	0.007
3	C1-Si2-C5-C6 172°; C8-C9-N10-S11 -129°; C9-N10-S11-O12 -62°; N10-S11-C14-C15 176°	0.054
4	C1-Si2-C5-C6 -176°; C8-C9-N10-S11 35°; C9-N10-S11-O12 172°; N10-S11-C14-C15 66°	0.058
5	C1-Si2-C5-C6 -65°; C8-C9-N10-S11 -128°; C9-N10-S11-O12 -63°; N10-S11-C14-C15 65°	0.064

**NCCC=C=CCCO**

conformer	shape	relative energy (eV)
1	H10-N1-C2-C3 170°; N1-C2-C3-C4 -63°; C2-C3-C4-C5 -122°; C5-C6-C7-C8 -4°; C6-C7-C8-O9 -67°	0.000
2	H10-N1-C2-C3 70°; N1-C2-C3-C4 64°; C2-C3-C4-C5 127°; C5-C6-C7-C8 -106°; C6-C7-C8-O9 63°	0.009
3	H10-N1-C2-C3 84°; N1-C2-C3-C4 -70°; C2-C3-C4-C5 -2°; C5-C6-C7-C8 -124°; C6-C7-C8-O9 65°; hydrogen bond N1-H···O9 2.29 Å	0.010
4	H10-N1-C2-C3 -179°; N1-C2-C3-C4 65°; C2-C3-C4-C5 -106°; C5-C6-C7-C8 -95°; C6-C7-C8-O9 -177°	0.035
5	H10-N1-C2-C3 62°; N1-C2-C3-C4 63°; C2-C3-C4-C5 -111°; C5-C6-C7-C8 -125°; C6-C7-C8-O9 -60°	0.049